Reaction enthalpies from bond strengths (computed, isolated molecules, 298.15 K, bond dissociation enthalpies in kJ/mol, ±1.9 kJ/mol)

CC(C#N)[N+](=O)[O-] + Cl → CC(Cl)C#N + O=[NH+][O-]
Broken: C-N in CC(C#N)[N+](=O)[O-] 190, Cl-H in Cl 431
Formed: C-Cl in CC(Cl)C#N 298, N-H in O=[NH+][O-] 294
ΔH = 621 - 592 = 29 kJ/mol